Calculated conformers (isolated molecules, atoms numbered as in the SMILES, hydrogens last, ±0.1 kcal/mol)

**CC/C=C/C=C\C=C\[S@](C)=O**

conformer: shape, energy above the lowest (kcal/mol)
1: C1-C2-C3-C4 117°; C3-C4-C5-C6 179°; C5-C6-C7-C8 -180°; C7-C8-S9-C10 118°, 0.00
2: C1-C2-C3-C4 -119°; C3-C4-C5-C6 -180°; C5-C6-C7-C8 178°; C7-C8-S9-C10 117°, 0.00
3: C1-C2-C3-C4 -122°; C3-C4-C5-C6 179°; C5-C6-C7-C8 -179°; C7-C8-S9-C10 -122°, 1.69
4: C1-C2-C3-C4 117°; C3-C4-C5-C6 179°; C5-C6-C7-C8 -179°; C7-C8-S9-C10 -121°, 1.70
5: C1-C2-C3-C4 -1°; C3-C4-C5-C6 179°; C5-C6-C7-C8 -179°; C7-C8-S9-C10 -122°, 1.71

**CC/C=C/C=C/C=C\c1ccc(Cl)cc1**

1: C1-C2-C3-C4 -121°; C3-C4-C5-C6 179°; C5-C6-C7-C8 -177°; C7-C8-C9-C10 -142°, 0.00
2: C1-C2-C3-C4 -116°; C3-C4-C5-C6 -179°; C5-C6-C7-C8 177°; C7-C8-C9-C10 -41°, 0.01
3: C1-C2-C3-C4 -120°; C3-C4-C5-C6 -179°; C5-C6-C7-C8 -36°; C7-C8-C9-C10 140°, 3.84
4: C1-C2-C3-C4 -117°; C3-C4-C5-C6 179°; C5-C6-C7-C8 35°; C7-C8-C9-C10 -140°, 3.87
5: C1-C2-C3-C4 0°; C3-C4-C5-C6 -179°; C5-C6-C7-C8 -36°; C7-C8-C9-C10 -42°, 3.98

**CC/C=C/C=C\C=C/c1ccc(Cl)cc1**

1: C1-C2-C3-C4 120°; C3-C4-C5-C6 -179°; C5-C6-C7-C8 -172°; C7-C8-C9-C10 -144°, 0.00
2: C1-C2-C3-C4 0°; C3-C4-C5-C6 178°; C5-C6-C7-C8 174°; C7-C8-C9-C10 -38°, 0.09
3: C1-C2-C3-C4 114°; C3-C4-C5-C6 171°; C5-C6-C7-C8 -48°; C7-C8-C9-C10 -39°, 1.63
4: C1-C2-C3-C4 1°; C3-C4-C5-C6 170°; C5-C6-C7-C8 -46°; C7-C8-C9-C10 154°, 1.65
5: C1-C2-C3-C4 -119°; C3-C4-C5-C6 173°; C5-C6-C7-C8 -48°; C7-C8-C9-C10 -36°, 2.42